Conformers (calculated, isolated molecules, atoms numbered as in the SMILES, hydrogens last, ±0.4 kJ/mol):

CSC/C(O)=C\O

conformer: shape | relative energy (kJ/mol)
1: C1-S2-C3-C4 -64°; S2-C3-C4-O5 -53°; C3-C4-O5-H13 32°; C4-C6-O7-H15 171° | 0.00
2: C1-S2-C3-C4 63°; S2-C3-C4-O5 55°; C3-C4-O5-H13 -35°; C4-C6-O7-H15 -5° | 5.08
3: C1-S2-C3-C4 -68°; S2-C3-C4-O5 -76°; C3-C4-O5-H13 172°; C4-C6-O7-H15 139° | 12.72
4: C1-S2-C3-C4 80°; S2-C3-C4-O5 -70°; C3-C4-O5-H13 179°; C4-C6-O7-H15 -133° | 15.97

CSC/C(O)=C/OC(F)(F)F

1: C1-S2-C3-C4 62°; S2-C3-C4-O5 49°; C3-C4-O5-H17 -20°; C4-C6-O7-C8 -124°; C6-O7-C8-F9 -178° | 0.00
2: C1-S2-C3-C4 81°; S2-C3-C4-O5 -68°; C3-C4-O5-H17 180°; C4-C6-O7-C8 127°; C6-O7-C8-F9 58° | 1.15
3: C1-S2-C3-C4 -61°; S2-C3-C4-O5 -49°; C3-C4-O5-H17 20°; C4-C6-O7-C8 -179°; C6-O7-C8-F9 60° | 1.35
4: C1-S2-C3-C4 -180°; S2-C3-C4-O5 -67°; C3-C4-O5-H17 -180°; C4-C6-O7-C8 129°; C6-O7-C8-F9 178° | 7.00
5: C1-S2-C3-C4 180°; S2-C3-C4-O5 179°; C3-C4-O5-H17 180°; C4-C6-O7-C8 180°; C6-O7-C8-F9 60° | 9.30